Bond strengths, computed (isolated molecules, 298.15 K, some bonds left out, ±0.4 kcal/mol):

C=CC(C=O)OC

bond: radicals formed | bond dissociation enthalpy (kcal/mol)
C-C: C=C[CH]OC + [CH]=O | 63.3
C-O: C=C[CH]C=O + C[O] | 64.7
C-H: C=C[C](C=O)OC + [H] | 72.8
C-O: C=CC([O])C=O + [CH3] | 83.9
C-C: [CH]=C + CO[CH]C=O | 84.0
C-H: C=CC([C]=O)OC + [H] | 88.6
C-H: [CH2]OC(C=C)C=O + [H] | 96.7
C-H: C=[C]C(C=O)OC + [H] | 110.2
C-H: [CH]=CC(C=O)OC + [H] | 112.0

CC(=O)C1CC1NN

N-N: CC(=O)C1CC1[NH] + [NH2] | 61.8
C-N: CC(=O)C1[CH]C1 + [NH]N | 78.3
N-H: CC(=O)C1CC1[N]N + [H] | 79.3
N-H: CC(=O)C1CC1N[NH] + [H] | 82.3
C-C: [CH3] + NNC1CC1[C]=O | 85.6
C-H: [CH2]C(=O)C1CC1NN + [H] | 96.0
C-C: C[C]=O + NNC1[CH]C1 | 96.5
C-H: CC(=O)C1C[C]1NN + [H] | 101.9
C-H: CC(=O)C1[CH]C1NN + [H] | 108.4

CC1(NO)CC1

N-O: CC1([NH])CC1 + [OH] | 59.2
O-H: CC1(N[O])CC1 + [H] | 75.2
C-N: C[C]1CC1 + [NH]O | 78.9
N-H: CC1([N]O)CC1 + [H] | 80.3
C-C: [CH3] + ON[C]1CC1 | 94.4
C-H: [CH2]C1(NO)CC1 + [H] | 99.7
C-H: CC1(NO)[CH]C1 + [H] | 109.3

CC(C)(C)n1cnnc1

C-N: C[C](C)C + C1=NN=C[N]1 | 87.9
C-H: [CH2]C(C)(C)n1cnnc1 + [H] | 102.8
C-H: CC(C)(C)n1[c]nnc1 + [H] | 117.4

FC(F)(F)CC=CS

S-H: FC(F)(F)CC=C[S] + [H] | 80.6
C-C: F[C](F)F + [CH2]C=CS | 83.4
C-H: FC(F)(F)[CH]C=CS + [H] | 85.2
C-S: [CH]=CCC(F)(F)F + [SH] | 86.9
C-C: [CH2]C(F)(F)F + [CH]=CS | 103.6
C-H: FC(F)(F)CC=[C]S + [H] | 104.9
C-H: FC(F)(F)C[C]=CS + [H] | 109.8
C-F: [F] + F[C](F)CC=CS | 127.8

COC(C)(C)CN

C-C: CO[C](C)C + [CH2]N | 78.4
C-O: [CH3] + CC(C)([O])CN | 82.0
C-C: CO[C](C)CN + [CH3] | 86.0
C-O: C[O] + C[C](C)CN | 86.1
C-N: [CH2]C(C)(C)OC + [NH2] | 86.6
C-H: COC(C)(C)[CH]N + [H] | 90.8
C-H: [CH2]OC(C)(C)CN + [H] | 95.4
N-H: COC(C)(C)C[NH] + [H] | 99.4
C-H: [CH2]C(C)(CN)OC + [H] | 101.7

N#Cc1ccc(C=O)o1

C-H: N#Cc1ccc([C]=O)o1 + [H] | 92.2
C-C: N#Cc1cc[c]o1 + [CH]=O | 105.1
C-H: N#Cc1[c]cc(C=O)o1 + [H] | 121.3
C-H: N#Cc1c[c]c(C=O)o1 + [H] | 121.9
C-C: [C]#N + O=Cc1cc[c]o1 | 136.6

CC(C)(N)C#N

C-C: [CH3] + C[C](N)C#N | 74.8
C-N: C[C](C)C#N + [NH2] | 77.5
N-H: CC(C)([NH])C#N + [H] | 103.3
C-H: [CH2]C(C)(N)C#N + [H] | 103.7
C-C: C[C](C)N + [C]#N | 112.2